Calculated positions (Å), a relaxed molecule. Atoms in the order of the SMILES, hydrogens last

| atom | x (Å) | y (Å) | z (Å) |
| --- | --- | --- | --- |
| N1 | -1.04 | 1.48 | -1.22 |
| C2 | -0.32 | 0.45 | -1.46 |
| C3 | -0.31 | 0.01 | -2.89 |
| O4 | 0.32 | -0.94 | -3.28 |
| C5 | 0.49 | -0.35 | -0.49 |
| C6 | 0.53 | 0.23 | 0.90 |
| C7 | 0.68 | -0.69 | 2.07 |
| C8 | -0.64 | 0.00 | 1.82 |
| H9 | -1.01 | 1.71 | -0.23 |
| H10 | -0.93 | 0.63 | -3.56 |
| H11 | 0.08 | -1.36 | -0.46 |
| H12 | 1.50 | -0.47 | -0.90 |
| H13 | 1.03 | 1.19 | 0.98 |
| H14 | 1.27 | -0.35 | 2.91 |
| H15 | 0.73 | -1.75 | 1.87 |
| H16 | -1.45 | -0.59 | 1.45 |
| H17 | -0.92 | 0.80 | 2.49 |

Bonds of each atom but hydrogen, with their lengths:
N1: C2 1.28, H9 1.02
C2: N1 1.28, C3 1.50, C5 1.50
C3: C2 1.50, O4 1.20, H10 1.10
O4: C3 1.20
C5: C2 1.50, C6 1.51, H11 1.09, H12 1.10
C6: C5 1.51, C7 1.50, C8 1.51, H13 1.09
C7: C6 1.50, C8 1.51, H14 1.08, H15 1.08
C8: C6 1.51, C7 1.51, H16 1.07, H17 1.08

Double bonds: N1=C2, C3=O4

SMILES: N=C(C=O)CC1CC1